## Calculated bonds broken and formed (gas phase, 298.15 K, bond dissociation enthalpies in kJ/mol, ±2 kJ/mol)

CN(C)CC=NO + chlorine (ClCl) → ON=CCl + CN(C)CCl: ΔH -106 kJ/mol
  broken: C-C in CN(C)CC=NO 371, Cl-Cl in chlorine (ClCl) 242
  formed: C-Cl in ON=CCl 376, C-Cl in CN(C)CCl 343

CC(=O)NC(=S)N[Si](C)(C)C + water (O) → acetic acid (CC(=O)O) + C[Si](C)(C)NC(N)=S: ΔH 13 kJ/mol
  broken: C-N in CC(=O)NC(=S)N[Si](C)(C)C 376, O-H in water (O) 496
  formed: C-O in acetic acid (CC(=O)O) 457, N-H in C[Si](C)(C)NC(N)=S 402